Computed bond dissociation enthalpy by substituent (isolated molecules, 298.15 K, from a machine-learned potential, ±2 kJ/mol)

{"substituent": "H", "molecule": "O=CCc1cccs1", "product": "O=C[CH]c1cccs1 + [H]", "bond_dissociation_enthalpy_kj_per_mol": 328.6}
{"substituent": "hydroxymethyl", "molecule": "O=C(CO)Cc1cccs1", "product": "O=C([CH]c1cccs1)CO + [H]", "bond_dissociation_enthalpy_kj_per_mol": 329.0}
{"substituent": "dimethylphosphino", "molecule": "CP(C)C(=O)Cc1cccs1", "product": "CP(C)C(=O)[CH]c1cccs1 + [H]", "bond_dissociation_enthalpy_kj_per_mol": 332.6}
{"substituent": "carboxymethyl", "molecule": "O=C(O)CC(=O)Cc1cccs1", "product": "O=C(O)CC(=O)[CH]c1cccs1 + [H]", "bond_dissociation_enthalpy_kj_per_mol": 339.6}
{"substituent": "acetoxy", "molecule": "CC(=O)OC(=O)Cc1cccs1", "product": "CC(=O)OC(=O)[CH]c1cccs1 + [H]", "bond_dissociation_enthalpy_kj_per_mol": 340.2}
{"substituent": "methoxy", "molecule": "COC(=O)Cc1cccs1", "product": "COC(=O)[CH]c1cccs1 + [H]", "bond_dissociation_enthalpy_kj_per_mol": 334.2}
{"substituent": "4-aminophenyl", "molecule": "Nc1ccc(C(=O)Cc2cccs2)cc1", "product": "Nc1ccc(C(=O)[CH]c2cccs2)cc1 + [H]", "bond_dissociation_enthalpy_kj_per_mol": 327.6}
{"substituent": "chloromethyl", "molecule": "O=C(CCl)Cc1cccs1", "product": "O=C([CH]c1cccs1)CCl + [H]", "bond_dissociation_enthalpy_kj_per_mol": 333.3}
{"substituent": "difluoromethyl", "molecule": "O=C(Cc1cccs1)C(F)F", "product": "O=C([CH]c1cccs1)C(F)F + [H]", "bond_dissociation_enthalpy_kj_per_mol": 324.4}
{"substituent": "2-hydroxyethyl", "molecule": "O=C(CCO)Cc1cccs1", "product": "O=C([CH]c1cccs1)CCO + [H]", "bond_dissociation_enthalpy_kj_per_mol": 344.5}
{"substituent": "phenyl", "molecule": "O=C(Cc1cccs1)c1ccccc1", "product": "O=C([CH]c1cccs1)c1ccccc1 + [H]", "bond_dissociation_enthalpy_kj_per_mol": 333.8}
{"substituent": "2-oxopropyl", "molecule": "CC(=O)CC(=O)Cc1cccs1", "product": "CC(=O)CC(=O)[CH]c1cccs1 + [H]", "bond_dissociation_enthalpy_kj_per_mol": 337.2}

{"substituent": "isopropyl", "molecule": "CCNc1cccc(C(C)C)c1", "product": "C[CH]Nc1cccc(C(C)C)c1 + [H]", "bond_dissociation_enthalpy_kj_per_mol": 379.7}
{"substituent": "dimethylamino", "molecule": "CCNc1cccc(N(C)C)c1", "product": "C[CH]Nc1cccc(N(C)C)c1 + [H]", "bond_dissociation_enthalpy_kj_per_mol": 378.6}
{"substituent": "acetyl", "molecule": "CCNc1cccc(C(C)=O)c1", "product": "C[CH]Nc1cccc(C(C)=O)c1 + [H]", "bond_dissociation_enthalpy_kj_per_mol": 381.5}
{"substituent": "benzyl", "molecule": "CCNc1cccc(Cc2ccccc2)c1", "product": "C[CH]Nc1cccc(Cc2ccccc2)c1 + [H]", "bond_dissociation_enthalpy_kj_per_mol": 380.5}
{"substituent": "cyano", "molecule": "CCNc1cccc(C#N)c1", "product": "C[CH]Nc1cccc(C#N)c1 + [H]", "bond_dissociation_enthalpy_kj_per_mol": 381.9}
{"substituent": "trifluoromethyl", "molecule": "CCNc1cccc(C(F)(F)F)c1", "product": "C[CH]Nc1cccc(C(F)(F)F)c1 + [H]", "bond_dissociation_enthalpy_kj_per_mol": 381.5}
{"substituent": "aminomethyl", "molecule": "CCNc1cccc(CN)c1", "product": "C[CH]Nc1cccc(CN)c1 + [H]", "bond_dissociation_enthalpy_kj_per_mol": 379.4}
{"substituent": "methyl", "molecule": "CCNc1cccc(C)c1", "product": "C[CH]Nc1cccc(C)c1 + [H]", "bond_dissociation_enthalpy_kj_per_mol": 379.7}
{"substituent": "vinyl", "molecule": "C=Cc1cccc(NCC)c1", "product": "C=Cc1cccc(N[CH]C)c1 + [H]", "bond_dissociation_enthalpy_kj_per_mol": 380.2}
{"substituent": "ethyl", "molecule": "CCNc1cccc(CC)c1", "product": "C[CH]Nc1cccc(CC)c1 + [H]", "bond_dissociation_enthalpy_kj_per_mol": 379.5}
{"substituent": "hydroxy", "molecule": "CCNc1cccc(O)c1", "product": "C[CH]Nc1cccc(O)c1 + [H]", "bond_dissociation_enthalpy_kj_per_mol": 380.1}
{"substituent": "bromo", "molecule": "CCNc1cccc(Br)c1", "product": "C[CH]Nc1cccc(Br)c1 + [H]", "bond_dissociation_enthalpy_kj_per_mol": 381.1}

{"substituent": "methoxycarbonyl", "molecule": "COC(=O)c1cccc2ccc(N)cc12", "product": "COC(=O)c1cccc2ccc(N)[c]c12 + [H]", "bond_dissociation_enthalpy_kj_per_mol": 472.2}
{"substituent": "vinyl", "molecule": "C=Cc1cccc2ccc(N)cc12", "product": "C=Cc1cccc2ccc(N)[c]c12 + [H]", "bond_dissociation_enthalpy_kj_per_mol": 469.9}
{"substituent": "methyl", "molecule": "Cc1cccc2ccc(N)cc12", "product": "Cc1cccc2ccc(N)[c]c12 + [H]", "bond_dissociation_enthalpy_kj_per_mol": 473.1}
{"substituent": "methylthio", "molecule": "CSc1cccc2ccc(N)cc12", "product": "CSc1cccc2ccc(N)[c]c12 + [H]", "bond_dissociation_enthalpy_kj_per_mol": 476.0}
{"substituent": "trifluoromethyl", "molecule": "Nc1ccc2cccc(C(F)(F)F)c2c1", "product": "Nc1[c]c2c(C(F)(F)F)cccc2cc1 + [H]", "bond_dissociation_enthalpy_kj_per_mol": 476.3}
{"substituent": "isopropyl", "molecule": "CC(C)c1cccc2ccc(N)cc12", "product": "CC(C)c1cccc2ccc(N)[c]c12 + [H]", "bond_dissociation_enthalpy_kj_per_mol": 469.2}
{"substituent": "methoxy", "molecule": "COc1cccc2ccc(N)cc12", "product": "COc1cccc2ccc(N)[c]c12 + [H]", "bond_dissociation_enthalpy_kj_per_mol": 479.4}
{"substituent": "cyclopropyl", "molecule": "Nc1ccc2cccc(C3CC3)c2c1", "product": "Nc1[c]c2c(C3CC3)cccc2cc1 + [H]", "bond_dissociation_enthalpy_kj_per_mol": 474.8}
{"substituent": "H", "molecule": "Nc1ccc2ccccc2c1", "product": "Nc1[c]c2ccccc2cc1 + [H]", "bond_dissociation_enthalpy_kj_per_mol": 476.5}
{"substituent": "aminomethyl", "molecule": "NCc1cccc2ccc(N)cc12", "product": "NCc1cccc2ccc(N)[c]c12 + [H]", "bond_dissociation_enthalpy_kj_per_mol": 470.1}
{"substituent": "nitro", "molecule": "Nc1ccc2cccc([N+](=O)[O-])c2c1", "product": "Nc1[c]c2c([N+](=O)[O-])cccc2cc1 + [H]", "bond_dissociation_enthalpy_kj_per_mol": 471.7}
{"substituent": "acetyl", "molecule": "CC(=O)c1cccc2ccc(N)cc12", "product": "CC(=O)c1cccc2ccc(N)[c]c12 + [H]", "bond_dissociation_enthalpy_kj_per_mol": 468.1}